# Conformers, computed (isolated molecules, atoms numbered as in the SMILES, hydrogens last, ±0.1 kcal/mol)

## O=C(C[C@@H]1CCN[C@H]2CCO[C@@H]12)c1cncnc1

conformer: shape, relative energy (kcal/mol)
1: O1-C2-C3-C4 104°; C2-C3-C4-C5 -58°; O1-C2-C13-C14 174°; C3 on C4 axial; C9 on C8 equatorial; O11 on C12 axial, 0.00
2: O1-C2-C3-C4 99°; C2-C3-C4-C5 -79°; O1-C2-C13-C14 -179°, 0.19
3: O1-C2-C3-C4 -3°; C2-C3-C4-C5 -73°; O1-C2-C13-C14 0°, 0.43
4: O1-C2-C3-C4 101°; C2-C3-C4-C5 -79°; O1-C2-C13-C14 1°, 0.51
5: O1-C2-C3-C4 -120°; C2-C3-C4-C5 177°; O1-C2-C13-C14 22°, 0.75

## O=C(C[C@@H]1CCN[C@H]2CCO[C@H]12)c1cncnc1

1: O1-C2-C3-C4 100°; C2-C3-C4-C5 -89°; O1-C2-C13-C14 -179°; C3 on C4 axial; C9 on C8 equatorial; O11 on C12 equatorial, 0.00
2: O1-C2-C3-C4 100°; C2-C3-C4-C5 -85°; O1-C2-C13-C14 2°; C3 on C4 axial; C9 on C8 equatorial; O11 on C12 equatorial, 0.03
3: O1-C2-C3-C4 -116°; C2-C3-C4-C5 166°; O1-C2-C13-C14 -162°; C3 on C4 axial; C9 on C8 equatorial; O11 on C12 equatorial, 0.52
4: O1-C2-C3-C4 1°; C2-C3-C4-C5 -77°; O1-C2-C13-C14 -177°; C3 on C4 axial; C9 on C8 equatorial; O11 on C12 equatorial, 0.52
5: O1-C2-C3-C4 63°; C2-C3-C4-C5 -171°; O1-C2-C13-C14 174°; C3 on C4 axial; C9 on C8 equatorial; O11 on C12 equatorial, 0.67

## O=C(C[C@@H]1CCN[C@@H]2COC[C@@H]2C1)c1cccc2nscc12

1: O1-C2-C3-C4 -8°; C2-C3-C4-C5 -71°; O1-C2-C14-C15 -176°, 0.00
2: O1-C2-C3-C4 106°; C2-C3-C4-C5 -59°; O1-C2-C14-C15 171°, 0.30
3: O1-C2-C3-C4 52°; C2-C3-C4-C5 -170°; O1-C2-C14-C15 176°, 0.68
4: O1-C2-C3-C4 -11°; C2-C3-C4-C5 -72°; O1-C2-C14-C15 -179°, 1.43
5: O1-C2-C3-C4 -1°; C2-C3-C4-C5 67°; O1-C2-C14-C15 -179°, 1.58

## O=C(C[C@@H]1CCN[C@@H]2COC[C@H]2C1)c1cccc2nscc12

1: O1-C2-C3-C4 8°; C2-C3-C4-C5 -162°; O1-C2-C14-C15 178°, 0.00
2: O1-C2-C3-C4 99°; C2-C3-C4-C5 -69°; O1-C2-C14-C15 179°, 0.01
3: O1-C2-C3-C4 5°; C2-C3-C4-C5 -162°; O1-C2-C14-C15 178°, 0.01
4: O1-C2-C3-C4 11°; C2-C3-C4-C5 -167°; O1-C2-C14-C15 177°, 0.02
5: O1-C2-C3-C4 87°; C2-C3-C4-C5 78°; O1-C2-C14-C15 163°, 0.90

## O=C(C[C@@H]1CCN[C@H]2COC[C@@H]2C1)c1cccc2nscc12

1: O1-C2-C3-C4 100°; C2-C3-C4-C5 -67°; O1-C2-C14-C15 175°, 0.00
2: O1-C2-C3-C4 101°; C2-C3-C4-C5 -62°; O1-C2-C14-C15 175°, 0.14
3: O1-C2-C3-C4 10°; C2-C3-C4-C5 -164°; O1-C2-C14-C15 177°, 0.31
4: O1-C2-C3-C4 -8°; C2-C3-C4-C5 -72°; O1-C2-C14-C15 -179°, 0.33
5: O1-C2-C3-C4 0°; C2-C3-C4-C5 63°; O1-C2-C14-C15 179°, 1.75

## O=C(C[C@@H]1CCOC1)[C@@H]1CCCCCNC1

1: O1-C2-C3-C4 -18°; C2-C3-C4-C5 -70°; O1-C2-C9-C10 94°, 0.00
2: O1-C2-C3-C4 20°; C2-C3-C4-C5 -178°; O1-C2-C9-C10 122°, 0.67
3: O1-C2-C3-C4 -68°; C2-C3-C4-C5 -179°; O1-C2-C9-C10 118°, 0.84
4: O1-C2-C3-C4 4°; C2-C3-C4-C5 -73°; O1-C2-C9-C10 124°, 1.20
5: O1-C2-C3-C4 101°; C2-C3-C4-C5 -63°; O1-C2-C9-C10 86°, 2.02